Enthalpies of homolysis (calculated, gas phase, 298.15 K, from a machine-learned potential, ±0.6 kcal/mol):

CC(C)(C)c1cc(S)cc(C2CC2)n1:

| bond | radicals formed | enthalpy of homolysis (kcal/mol) |
| --- | --- | --- |
| C-C | methyl radical ([CH3]) + C[C](C)c1cc(S)cc(C2CC2)n1 | 77.2 |
| C-C | tert-butyl radical (C[C](C)C) + Sc1c[c]nc(C2CC2)c1 | 96.1 |
| C-S | CC(C)(C)c1c[c]cc(C2CC2)n1 + sulfanyl radical ([SH]) | 87.8 |
| C-C | CC(C)(C)c1cc(S)c[c]n1 + [CH]1CC1 | 110.5 |
| C-H | [CH2]C(C)(C)c1cc(S)cc(C2CC2)n1 + hydrogen atom ([H]) | 102.3 |
| C-H | CC(C)(C)c1[c]c(S)cc(C2CC2)n1 + hydrogen atom ([H]) | 113.0 |
| S-H | CC(C)(C)c1cc([S])cc(C2CC2)n1 + hydrogen atom ([H]) | 83.6 |
| C-H | CC(C)(C)c1cc(S)[c]c(C2CC2)n1 + hydrogen atom ([H]) | 113.5 |
| C-H | CC(C)(C)c1cc(S)cc([C]2CC2)n1 + hydrogen atom ([H]) | 101.8 |
| C-H | CC(C)(C)c1cc(S)cc(C2[CH]C2)n1 + hydrogen atom ([H]) | 110.2 |

ONc1ccncc1:

| bond | radicals formed | enthalpy of homolysis (kcal/mol) |
| --- | --- | --- |
| N-O | hydroxyl radical ([OH]) + [NH]c1ccncc1 | 54.1 |
| C-N | [NH]O + [c]1ccncc1 | 85.4 |
| O-H | [O]Nc1ccncc1 + hydrogen atom ([H]) | 73.1 |
| N-H | O[N]c1ccncc1 + hydrogen atom ([H]) | 76.7 |
| C-H | ONc1[c]cncc1 + hydrogen atom ([H]) | 113.8 |
| C-H | ONc1c[c]ncc1 + hydrogen atom ([H]) | 107.3 |

CC(=O)NCC(C)OC(=O)CB(O)O:

| bond | radicals formed | enthalpy of homolysis (kcal/mol) |
| --- | --- | --- |
| C-C | methyl radical ([CH3]) + CC(CN[C]=O)OC(=O)CB(O)O | 90.7 |
| C-N | acetyl radical (C[C]=O) + CC(C[NH])OC(=O)CB(O)O | 97.7 |
| C-N | CC([NH])=O + [CH2]C(C)OC(=O)CB(O)O | 97.5 |
| C-C | [CH2]NC(C)=O + C[CH]OC(=O)CB(O)O | 83.9 |
| C-C | CC(=O)NC[CH]OC(=O)CB(O)O + methyl radical ([CH3]) | 90.3 |
| C-O | C[CH]CNC(C)=O + [O]C(=O)CB(O)O | 93.4 |
| C-O | CC(=O)NCC(C)[O] + O=[C]CB(O)O | 101.7 |
| C-C | CC(=O)NCC(C)O[C]=O + [CH2]B(O)O | 93.8 |
| C-B | [CH2]C(=O)OC(C)CNC(C)=O + O[B]O | 105.4 |
| B-O | CC(=O)NCC(C)OC(=O)C[B]O + hydroxyl radical ([OH]) | 151.2 |
| C-H | [CH2]C(=O)NCC(C)OC(=O)CB(O)O + hydrogen atom ([H]) | 98.2 |
| N-H | CC(=O)[N]CC(C)OC(=O)CB(O)O + hydrogen atom ([H]) | 107.8 |
| C-H | CC(=O)N[CH]C(C)OC(=O)CB(O)O + hydrogen atom ([H]) | 94.9 |
| C-H | C[C](CNC(C)=O)OC(=O)CB(O)O + hydrogen atom ([H]) | 99.3 |
| C-H | [CH2]C(CNC(C)=O)OC(=O)CB(O)O + hydrogen atom ([H]) | 103.5 |
| C-H | CC(=O)NCC(C)OC(=O)[CH]B(O)O + hydrogen atom ([H]) | 94.2 |
| O-H | CC(=O)NCC(C)OC(=O)CB([O])O + hydrogen atom ([H]) | 117.0 |

O=CC1CC(C(=O)O)CCC1C(F)(F)F:

| bond | radicals formed | enthalpy of homolysis (kcal/mol) |
| --- | --- | --- |
| C-C | formyl radical ([CH]=O) + O=C(O)C1C[CH]C(C(F)(F)F)CC1 | 80.9 |
| C-C | O=CC1C[CH]CCC1C(F)(F)F + O=[C]O | 91.3 |
| C-O | O=[C]C1CCC(C(F)(F)F)C(C=O)C1 + hydroxyl radical ([OH]) | 109.7 |
| C-C | O=CC1[CH]CCC(C(=O)O)C1 + F[C](F)F | 98.6 |
| C-F | O=CC1CC(C(=O)O)CCC1[C](F)F + fluorine atom ([F]) | 126.8 |
| C-H | O=[C]C1CC(C(=O)O)CCC1C(F)(F)F + hydrogen atom ([H]) | 90.1 |
| C-H | O=C[C]1CC(C(=O)O)CCC1C(F)(F)F + hydrogen atom ([H]) | 88.7 |
| C-H | O=CC1[CH]C(C(=O)O)CCC1C(F)(F)F + hydrogen atom ([H]) | 100.2 |
| C-H | O=CC1C[C](C(=O)O)CCC1C(F)(F)F + hydrogen atom ([H]) | 90.9 |
| O-H | [O]C(=O)C1CCC(C(F)(F)F)C(C=O)C1 + hydrogen atom ([H]) | 110.2 |
| C-H | O=CC1CC(C(=O)O)[CH]CC1C(F)(F)F + hydrogen atom ([H]) | 100.2 |
| C-H | O=CC1CC(C(=O)O)C[CH]C1C(F)(F)F + hydrogen atom ([H]) | 100.0 |
| C-H | O=CC1CC(C(=O)O)CC[C]1C(F)(F)F + hydrogen atom ([H]) | 98.5 |

Sc1ncccc1Br:

| bond | radicals formed | enthalpy of homolysis (kcal/mol) |
| --- | --- | --- |
| C-S | sulfanyl radical ([SH]) + Brc1[c]nccc1 | 86.0 |
| C-Br | Sc1[c]cccn1 + bromine atom ([Br]) | 82.0 |
| S-H | [S]c1ncccc1Br + hydrogen atom ([H]) | 88.3 |
| C-H | Sc1n[c]ccc1Br + hydrogen atom ([H]) | 108.4 |
| C-H | Sc1nc[c]cc1Br + hydrogen atom ([H]) | 114.0 |
| C-H | Sc1ncc[c]c1Br + hydrogen atom ([H]) | 113.4 |

COC(=O)c1cc(C(=O)Nc2cccnn2)cnn1:

| bond | radicals formed | enthalpy of homolysis (kcal/mol) |
| --- | --- | --- |
| C-O | methyl radical ([CH3]) + [O]C(=O)c1cc(C(=O)Nc2cccnn2)cnn1 | 89.6 |
| C-O | methoxy radical (C[O]) + O=[C]c1cc(C(=O)Nc2cccnn2)cnn1 | 101.8 |
| C-C | CO[C]=O + O=C(Nc1cccnn1)c1c[c]nnc1 | 101.2 |
| C-C | COC(=O)c1c[c]cnn1 + O=[C]Nc1cccnn1 | 98.6 |
| C-N | COC(=O)c1cc([C]=O)cnn1 + [NH]c1cccnn1 | 90.1 |
| C-N | COC(=O)c1cc(C([NH])=O)cnn1 + [c]1cccnn1 | 111.5 |
| C-H | [CH2]OC(=O)c1cc(C(=O)Nc2cccnn2)cnn1 + hydrogen atom ([H]) | 99.6 |
| C-H | COC(=O)c1[c]c(C(=O)Nc2cccnn2)cnn1 + hydrogen atom ([H]) | 111.6 |
| N-H | COC(=O)c1cc(C(=O)[N]c2cccnn2)cnn1 + hydrogen atom ([H]) | 104.1 |
| C-H | COC(=O)c1cc(C(=O)Nc2[c]ccnn2)cnn1 + hydrogen atom ([H]) | 112.9 |
| C-H | COC(=O)c1cc(C(=O)Nc2c[c]cnn2)cnn1 + hydrogen atom ([H]) | 112.3 |
| C-H | COC(=O)c1cc(C(=O)Nc2cc[c]nn2)cnn1 + hydrogen atom ([H]) | 110.3 |
| C-H | COC(=O)c1cc(C(=O)Nc2cccnn2)[c]nn1 + hydrogen atom ([H]) | 107.4 |

COC1CC(N)OC1=O:

| bond | radicals formed | enthalpy of homolysis (kcal/mol) |
| --- | --- | --- |
| C-O | methyl radical ([CH3]) + NC1CC([O])C(=O)O1 | 84.8 |
| C-O | methoxy radical (C[O]) + NC1C[CH]C(=O)O1 | 80.1 |
| C-N | COC1C[CH]OC1=O + amino radical ([NH2]) | 92.8 |
| C-H | [CH2]OC1CC(N)OC1=O + hydrogen atom ([H]) | 97.8 |
| C-H | CO[C]1CC(N)OC1=O + hydrogen atom ([H]) | 86.9 |
| C-H | COC1[CH]C(N)OC1=O + hydrogen atom ([H]) | 101.7 |
| C-H | COC1C[C](N)OC1=O + hydrogen atom ([H]) | 97.2 |
| N-H | COC1CC([NH])OC1=O + hydrogen atom ([H]) | 104.5 |